## Acidities, computed (isolated molecules, 298.15 K, machine-learned potential, ±0.5 kcal/mol)

### CC1CNc2ocnc21

ion formed,atom,deprotonation enthalpy (kcal/mol)
CC1C[N-]c2ocnc21,N,357.4

### C#CCCCCN(C)C

ion formed,atom,deprotonation enthalpy (kcal/mol)
[C-]#CCCCCN(C)C,C,378.6